Calculated geometry (isolated molecules, Å, at the energy minimum):

Fc1cc2n[nH]c(OC3(Cl)CCNCC3)c2cn1, C11H12ClFN4O

Rotational constants (GHz): 0.734, 0.242, 0.198

30
C11H12ClFN4O
N 3.347 1.509 -0.526
C -1.943 0.237 0.107
C -1.769 -1.648 1.762
H -3.029 0.259 0.179
C 1.736 0.240 -2.426
H -1.446 1.320 3.198
H -0.641 -1.695 -2.504
C 1.543 0.054 -1.028
H 2.985 1.291 -3.897
H -1.735 2.158 1.031
C -1.182 -0.651 2.753
H -1.454 -0.951 3.764
C -1.496 -1.194 0.343
H -0.256 1.194 1.048
C 2.773 1.098 -2.858
H -1.661 0.562 -0.894
C 0.465 -0.824 -0.953
C 2.389 0.714 -0.114
Cl -2.406 -2.289 -0.793
H -2.848 -1.703 1.898
N 0.859 -0.459 -3.158
H -0.087 -0.668 2.678
O -0.106 -1.380 0.136
F 4.498 2.495 -2.181
C -1.347 1.151 1.171
C 3.500 1.669 -1.856
H -1.344 -2.641 1.900
H 2.281 0.583 0.955
N -1.742 0.667 2.486
N 0.119 -1.098 -2.220

Fc1cc2ncc(CNC3CCCCC3)nc2cn1, C14H17FN4

Rotational constants (GHz): 0.758, 0.172, 0.162

36
C14H17FN4
H -2.963 1.802 1.306
C -1.391 0.806 0.251
C -1.234 3.084 1.326
N 4.349 -2.462 -1.353
H -3.018 -0.417 0.325
C 3.113 -2.114 -1.649
C -0.137 -1.919 -0.200
H -1.559 -1.221 -1.593
N 1.340 -2.766 1.514
H 0.103 2.745 -1.080
N -2.013 -0.511 0.398
H -1.248 0.857 -1.910
C -1.546 -1.521 -0.542
H -2.714 1.577 -1.249
C 4.572 -2.909 -0.120
C -1.476 3.749 -0.024
H -0.982 4.721 -0.061
C -0.983 2.859 -1.158
C -1.632 1.479 -1.101
H -1.618 3.707 2.135
H -0.156 2.985 1.489
C 0.153 -2.391 1.123
C 2.049 -2.197 -0.729
H 2.915 -1.749 -2.649
H -1.180 3.325 -2.125
H -1.666 1.212 2.337
H -0.654 -2.437 1.845
C -1.874 1.701 1.384
H 3.902 -3.411 1.860
H -0.310 0.661 0.370
F 5.835 -3.252 0.129
N 0.793 -1.819 -1.112
C 3.644 -3.041 0.880
H -2.547 3.931 -0.149
H -2.193 -2.394 -0.436
C 2.327 -2.669 0.568

Fc1cc[nH]c1CCc1nnco1, C8H8FN3O

Rotational constants (GHz): 1.845, 0.461, 0.394

21
C8H8FN3O
H -1.032 -0.627 3.392
H 0.926 0.753 -2.515
C -0.640 0.122 2.730
H -1.133 2.086 3.593
C 0.362 0.518 -1.610
C 0.005 -0.921 -1.668
O -0.655 -1.377 -2.764
H -0.555 1.107 -1.645
H 0.156 -1.149 1.221
C -0.687 1.496 2.814
H 2.039 0.219 -0.293
C 1.182 0.890 -0.371
H -1.299 -3.313 -3.205
N 0.028 -0.221 1.593
N 0.243 -1.860 -0.816
H 1.573 1.894 -0.522
N -0.290 -3.039 -1.359
C 0.417 0.904 0.906
C -0.796 -2.694 -2.486
C -0.021 1.962 1.662
F 0.177 3.251 1.343

Fc1ccc(Br)c2c1CCCC2, C10H10BrF

Rotational constants (GHz): 1.037, 0.495, 0.340

22
C10H10BrF
C 1.031 -0.349 -2.668
F -0.901 -2.850 -0.948
H -2.030 -0.918 0.953
C 1.044 0.637 -1.694
C -0.252 -0.725 -0.201
C 0.406 0.486 -0.458
H 0.275 2.541 0.083
C -0.951 -1.006 1.106
C -0.573 1.379 1.696
H -0.769 -2.042 1.391
H 1.448 1.631 0.996
C -0.256 -1.694 -1.196
H 0.328 -2.337 -3.147
H 1.534 -0.188 -3.609
C 0.365 -1.542 -2.417
C -0.516 -0.051 2.207
C 0.439 1.583 0.576
H -1.580 1.586 1.324
H -1.155 -0.182 3.080
H -0.375 2.090 2.497
Br 1.983 2.236 -2.086
H 0.506 -0.285 2.517